Relaxed molecules, computed positions (Å). Atoms in the order of the SMILES, hydrogens last

O=C(CO)OC[C@H]1CO1

Double bond: O1=C2

atom,x (Å),y (Å),z (Å)
O1,-0.656,-0.602,1.601
C2,-0.928,0.397,0.980
C3,-1.495,1.634,1.624
O4,-1.646,1.452,3.003
O5,-0.769,0.542,-0.336
C6,-0.235,-0.604,-1.025
C7,1.246,-0.699,-0.853
C8,2.070,-1.218,-1.943
O9,2.018,0.182,-1.669
H10,-0.822,2.468,1.411
H11,-2.455,1.856,1.153
H12,-1.341,0.556,3.191
H13,-0.723,-1.504,-0.654
H14,-0.478,-0.439,-2.069
H15,1.604,-0.801,0.165
H16,1.597,-1.520,-2.869
H17,3.011,-1.699,-1.710

C=C/C=C(\C(=O)c1ccc(F)cc1)C(C)(C)C

Double bonds: C1=C2, C3=C4, C5=O6
Aromatic bonds: C7:C8, C7:C13, C8:C9, C9:C10, C10:C12, C12:C13

atom,x (Å),y (Å),z (Å)
C1,-1.716,0.770,3.404
C2,-1.491,0.404,2.136
C3,-0.424,-0.510,1.759
C4,-0.124,-0.872,0.500
C5,-0.929,-0.322,-0.646
O6,-1.714,-1.034,-1.248
C7,-0.726,1.097,-1.061
C8,0.169,1.945,-0.408
C9,0.335,3.258,-0.831
C10,-0.407,3.698,-1.911
F11,-0.257,4.964,-2.324
C12,-1.305,2.883,-2.584
C13,-1.458,1.577,-2.151
C14,0.965,-1.867,0.122
C15,1.796,-1.298,-1.034
C16,1.894,-2.157,1.297
C17,0.318,-3.184,-0.328
H18,-2.517,1.447,3.660
H19,-1.101,0.392,4.211
H20,-2.130,0.796,1.353
H21,0.145,-0.929,2.581
H22,0.731,1.581,0.441
H23,1.018,3.934,-0.338
H24,-1.859,3.277,-3.422
H25,-2.145,0.906,-2.646
H26,2.568,-2.014,-1.319
H27,1.180,-1.107,-1.914
H28,2.286,-0.366,-0.748
H29,1.365,-2.636,2.120
H30,2.367,-1.248,1.669
H31,2.679,-2.839,0.969
H32,-0.348,-3.031,-1.174
H33,1.098,-3.892,-0.616
H34,-0.264,-3.619,0.484